## Effects of one substituent, calculated (gas phase, 298.15 K, ±0.6 kcal/mol)

### Addition of water to the C≡N bond with O

substituent: molecule; product; reaction enthalpy (kcal/mol)
cyano: N#CC(N)(C#N)CCl; N#CC(N)(CCl)C(N)=O; -26.6
chloromethyl: N#CC(N)(CCl)CCl; NC(=O)C(N)(CCl)CCl; -24.8
difluoromethyl: N#CC(N)(CCl)C(F)F; NC(=O)C(N)(CCl)C(F)F; -24.1
phenoxy: N#CC(N)(CCl)Oc1ccccc1; NC(=O)C(N)(CCl)Oc1ccccc1; -23.1
H: N#CC(N)CCl; NC(=O)C(N)CCl; -22.5
methyl: CC(N)(C#N)CCl; CC(N)(CCl)C(N)=O; -22.4

### Bond dissociation enthalpy

substituent: molecule; product; bond dissociation enthalpy (kcal/mol)
isopropenyl: C=C(C)C1CN1C=O; C=C(C)[C]1CN1C=O + [H]; 96.1
4-nitrophenyl: O=CN1CC1c1ccc([N+](=O)[O-])cc1; O=CN1C[C]1c1ccc([N+](=O)[O-])cc1 + [H]; 96.8
ethynyl: C#CC1CN1C=O; C#C[C]1CN1C=O + [H]; 98.0
4-chlorophenyl: O=CN1CC1c1ccc(Cl)cc1; O=CN1C[C]1c1ccc(Cl)cc1 + [H]; 98.1
amino: NC1CN1C=O; N[C]1CN1C=O + [H]; 101.3
H: O=CN1CC1; O=CN1[CH]C1 + [H]; 105.5
propargyl: C#CCC1CN1C=O; C#CC[C]1CN1C=O + [H]; 106.0